**Conformers, computed (gas phase, atoms numbered as in the SMILES, hydrogens last, from a machine-learned potential, ±0.1 kcal/mol)**

Br[C@@H]1NCC[C@H]2CCCCC[C@@H]21:

conformer: shape, energy above the lowest (kcal/mol)
1: Br1 on C2 axial; C7 on C6 equatorial; C11 on C12 equatorial, 0.00
2: differs in other angles, 2.90

Br[C@@H]1NCC[C@H]2CCCCC[C@H]21:

1: Br1 on C2 equatorial; C7 on C6 axial; C11 on C12 equatorial, 0.00
2: Br1 on C2 equatorial; C7 on C6 axial; C11 on C12 equatorial, 0.75
3: differs in other angles, 1.23
4: Br1 on C2 equatorial; C7 on C6 axial; C11 on C12 equatorial, 2.35
5: Br1 on C2 equatorial; C7 on C6 axial; C11 on C12 equatorial, 2.96

CC#CCOCOCc1ccc(C#N)cc1:

1: C3-C4-O5-C6 88°; C4-O5-C6-O7 -62°; O5-C6-O7-C8 -64°; C6-O7-C8-C9 166°; O7-C8-C9-C10 -176°, 0.00
2: C3-C4-O5-C6 -163°; C4-O5-C6-O7 71°; O5-C6-O7-C8 63°; C6-O7-C8-C9 -87°; O7-C8-C9-C10 125°, 0.35
3: C3-C4-O5-C6 164°; C4-O5-C6-O7 -71°; O5-C6-O7-C8 -63°; C6-O7-C8-C9 86°; O7-C8-C9-C10 56°, 0.43
4: C3-C4-O5-C6 -67°; C4-O5-C6-O7 -67°; O5-C6-O7-C8 -64°; C6-O7-C8-C9 -68°; O7-C8-C9-C10 123°, 0.79
5: C3-C4-O5-C6 64°; C4-O5-C6-O7 67°; O5-C6-O7-C8 62°; C6-O7-C8-C9 -94°; O7-C8-C9-C10 111°, 1.00

BCCCO:

1: H6-B1-C2-C3 -165°; B1-C2-C3-C4 -169°; C2-C3-C4-O5 62°; C3-C4-O5-H14 -177°, 0.00
2: H6-B1-C2-C3 -180°; B1-C2-C3-C4 69°; C2-C3-C4-O5 65°; C3-C4-O5-H14 -179°, 0.24

COCC(=O)CCC(=O)c1ccc([N+](=O)[O-])cc1:

1: C1-O2-C3-C4 178°; O2-C3-C4-O5 163°; C3-C4-C6-C7 -167°; C4-C6-C7-C8 68°; C6-C7-C8-O9 9°, 0.00
2: C1-O2-C3-C4 76°; O2-C3-C4-O5 -5°; C3-C4-C6-C7 147°; C4-C6-C7-C8 -64°; C6-C7-C8-O9 -1°, 0.55
3: C1-O2-C3-C4 -75°; O2-C3-C4-O5 3°; C3-C4-C6-C7 -145°; C4-C6-C7-C8 64°; C6-C7-C8-O9 1°, 0.56
4: C1-O2-C3-C4 -77°; O2-C3-C4-O5 147°; C3-C4-C6-C7 -157°; C4-C6-C7-C8 66°; C6-C7-C8-O9 4°, 0.62
5: C1-O2-C3-C4 72°; O2-C3-C4-O5 4°; C3-C4-C6-C7 -149°; C4-C6-C7-C8 66°; C6-C7-C8-O9 3°, 1.01

C[S@@](=O)[C@@H]1[C@@H]2[C@@H](C=O)[C@@H]21:

1: C1-S2-C4-C5 161°; C5-C6-C7-O8 38°, 0.00
2: C1-S2-C4-C5 159°; C5-C6-C7-O8 -148°, 0.17
3: C1-S2-C4-C5 -76°; C5-C6-C7-O8 32°, 0.41